## Conformers, calculated (gas phase, atoms numbered as in the SMILES, hydrogens last, machine-learned potential, ±0.1 kcal/mol)

### OCCc1cc([C@H]2CO2)no1

| conformer | shape | energy above the lowest (kcal/mol) |
| --- | --- | --- |
| 1 | H12-O1-C2-C3 58°; O1-C2-C3-C4 -72°; C2-C3-C4-C5 -120°; C5-C6-C7-C8 -41° | 0.00 |
| 2 | H12-O1-C2-C3 178°; O1-C2-C3-C4 179°; C2-C3-C4-C5 -114°; C5-C6-C7-C8 -40° | 0.94 |
| 3 | H12-O1-C2-C3 -177°; O1-C2-C3-C4 179°; C2-C3-C4-C5 113°; C5-C6-C7-C8 -39° | 1.03 |
| 4 | H12-O1-C2-C3 66°; O1-C2-C3-C4 63°; C2-C3-C4-C5 -13°; C5-C6-C7-C8 -36° | 1.17 |
| 5 | H12-O1-C2-C3 73°; O1-C2-C3-C4 177°; C2-C3-C4-C5 -108°; C5-C6-C7-C8 -40° | 1.21 |

### NC[C@H](O)[C@@H](O)c1ccc(N)cc1

| conformer | shape | energy above the lowest (kcal/mol) |
| --- | --- | --- |
| 1 | H14-N1-C2-C3 85°; N1-C2-C3-O4 50°; C2-C3-O4-H19 -36°; C2-C3-C5-O6 173°; C3-C5-O6-H21 -39°; hydrogen bond O4-H···N1 2.12 Å; hydrogen bond O6-H···O4 2.11 Å | 0.00 |
| 2 | H14-N1-C2-C3 -176°; N1-C2-C3-O4 64°; C2-C3-O4-H19 -167°; C2-C3-C5-O6 176°; C3-C5-O6-H21 -175°; hydrogen bond O4-H···O6 2.15 Å | 0.39 |
| 3 | H14-N1-C2-C3 -73°; N1-C2-C3-O4 62°; C2-C3-O4-H19 -103°; C2-C3-C5-O6 75°; C3-C5-O6-H21 -56°; hydrogen bond O4-H···O6 2.11 Å; hydrogen bond O6-H···N1 1.99 Å | 1.21 |
| 4 | H14-N1-C2-C3 -65°; N1-C2-C3-O4 -57°; C2-C3-O4-H19 -169°; C2-C3-C5-O6 174°; C3-C5-O6-H21 -180°; hydrogen bond O4-H···O6 2.16 Å | 1.42 |
| 5 | H14-N1-C2-C3 74°; N1-C2-C3-O4 -173°; C2-C3-O4-H19 -71°; C2-C3-C5-O6 -64°; C3-C5-O6-H21 39°; hydrogen bond O6-H···N1 1.91 Å | 1.84 |

### CC(C)(C)[C@H]1CC(=O)N(CN)C1

| conformer | shape | energy above the lowest (kcal/mol) |
| --- | --- | --- |
| 1 | C1-C2-C5-C6 -58°; C7-N9-C10-N11 76°; N9-C10-N11-H27 58° | 0.00 |
| 2 | C1-C2-C5-C6 -179°; C7-N9-C10-N11 83°; N9-C10-N11-H27 -78° | 0.42 |
| 3 | C1-C2-C5-C6 -58°; C7-N9-C10-N11 -111°; N9-C10-N11-H27 -167° | 0.77 |